# Isomers of C13H15F3N4O3S, calculated (gas phase, 298.15 K, machine-learned potential, ±0.015 eV)

| isomer | ΔH relative to the lowest isomer listed (eV) |
| --- | --- |
| O=C(N[C@H](F)C(=O)N[C@H]1C[C@H](C(F)F)[C@H]2COC[C@H]21)c1ncns1 | 0.000 |
| O=C(N[C@H](F)C(=O)N[C@H]1C[C@@H](C(F)F)[C@@H]2COC[C@H]21)c1ncns1 | 0.434 |
| O=C(N[C@H](F)C(=O)N[C@H]1C[C@@H](C(F)F)[C@H]2COC[C@@H]21)c1ncns1 | 0.494 |
| O=C(N[C@H](F)C(=O)N[C@@H]1C[C@H](C(F)F)[C@@H]2COC[C@H]21)c1ncns1 | 0.502 |